# Computed bond strengths of CC12NCC1CCS2 (gas phase, 298.15 K, ±0.5 kcal/mol)

| bond | radicals formed | bond dissociation enthalpy (kcal/mol) |
| --- | --- | --- |
| C-H | CC12NC[C]1CCS2 + [H] | 103.4 |
| C-H | [CH2]C12NCC1CCS2 + [H] | 100.7 |
| C-H | CC12NCC1[CH]CS2 + [H] | 99.0 |
| N-H | CC12[N]CC1CCS2 + [H] | 94.5 |
| C-H | CC12N[CH]C1CCS2 + [H] | 93.3 |
| C-H | CC12NCC1C[CH]S2 + [H] | 91.9 |
| C-C | [CH3] + C1CC2CN[C]2S1 | 89.1 |